Bond dissociation enthalpies, computed (isolated molecules, 298.15 K, machine-learned potential, ±0.5 kcal/mol):

CP(C)C(CO)CC(F)F:

| bond | radicals formed | bond dissociation enthalpy (kcal/mol) |
| --- | --- | --- |
| C-F | CP(C)C(CO)C[CH]F + [F] | 120.8 |
| O-H | CP(C)C(C[O])CC(F)F + [H] | 104.5 |
| C-H | CP(C)C(CO)C[C](F)F + [H] | 100.0 |
| C-H | CP(C)C([CH]C(F)F)CO + [H] | 97.8 |
| C-H | [CH2]P(C)C(CO)CC(F)F + [H] | 96.7 |
| C-H | CP(C)[C](CO)CC(F)F + [H] | 93.2 |
| C-H | CP(C)C([CH]O)CC(F)F + [H] | 92.3 |
| C-C | [CH2]C(CO)P(C)C + F[CH]F | 92.1 |
| C-O | [CH2]C(CC(F)F)P(C)C + [OH] | 91.1 |
| C-C | CP(C)[CH]CO + [CH2]C(F)F | 84.9 |
| C-C | CP(C)[CH]CC(F)F + [CH2]O | 79.4 |
| C-P | [CH3] + C[P]C(CO)CC(F)F | 73.4 |
| C-P | C[P]C + OC[CH]CC(F)F | 69.8 |

Cc1ccc(CC(N)=O)cc1:

| bond | radicals formed | bond dissociation enthalpy (kcal/mol) |
| --- | --- | --- |
| N-H | Cc1ccc(CC([NH])=O)cc1 + [H] | 112.9 |
| C-H | Cc1c[c]c(CC(N)=O)cc1 + [H] | 112.7 |
| C-H | Cc1[c]cc(CC(N)=O)cc1 + [H] | 112.6 |
| C-C | [CH3] + NC(=O)Cc1cc[c]cc1 | 103.6 |
| C-C | Cc1cc[c]cc1 + [CH2]C(N)=O | 100.4 |
| C-N | Cc1ccc(C[C]=O)cc1 + [NH2] | 99.8 |
| C-H | [CH2]c1ccc(CC(N)=O)cc1 + [H] | 89.5 |
| C-H | Cc1ccc([CH]C(N)=O)cc1 + [H] | 85.8 |
| C-C | [CH2]c1ccc(C)cc1 + N[C]=O | 75.6 |

CC(=O)CCCO:

| bond | radicals formed | bond dissociation enthalpy (kcal/mol) |
| --- | --- | --- |
| O-H | CC(=O)CCC[O] + [H] | 105.1 |
| C-H | CC(=O)C[CH]CO + [H] | 99.1 |
| C-H | [CH2]C(=O)CCCO + [H] | 97.5 |
| C-O | [CH2]CCC(C)=O + [OH] | 95.7 |
| C-H | CC(=O)CC[CH]O + [H] | 92.8 |
| C-H | CC(=O)[CH]CCO + [H] | 91.8 |
| C-C | [CH2]CC(C)=O + [CH2]O | 88.0 |
| C-C | [CH2]C(C)=O + [CH2]CO | 85.8 |
| C-C | C[C]=O + [CH2]CCO | 85.4 |
| C-C | [CH3] + O=[C]CCCO | 85.4 |

C=CC(NC(C)=O)SC=C[Si](C)(C)C:

| bond | radicals formed | bond dissociation enthalpy (kcal/mol) |
| --- | --- | --- |
| C-H | [CH]=CC(NC(C)=O)SC=C[Si](C)(C)C + [H] | 111.4 |
| C-H | C=[C]C(NC(C)=O)SC=C[Si](C)(C)C + [H] | 110.2 |
| N-H | C=CC([N]C(C)=O)SC=C[Si](C)(C)C + [H] | 105.4 |
| C-Si | [CH]=CSC(C=C)NC(C)=O + C[Si](C)C | 103.7 |
| C-H | C=CC(NC(C)=O)SC=[C][Si](C)(C)C + [H] | 102.8 |
| C-H | C=CC(NC(C)=O)S[C]=C[Si](C)(C)C + [H] | 102.1 |
| C-H | [CH2][Si](C)(C)C=CSC(C=C)NC(C)=O + [H] | 101.3 |
| C-H | [CH2]C(=O)NC(C=C)SC=C[Si](C)(C)C + [H] | 98.4 |
| C-N | C=CC([NH])SC=C[Si](C)(C)C + C[C]=O | 96.5 |
| C-Si | C=CC(NC(C)=O)SC=C[Si](C)C + [CH3] | 92.2 |
| C-C | [CH]=C + CC(=O)N[CH]SC=C[Si](C)(C)C | 91.8 |
| C-C | C=CC(N[C]=O)SC=C[Si](C)(C)C + [CH3] | 89.3 |
| C-S | C=CC([S])NC(C)=O + [CH]=C[Si](C)(C)C | 86.3 |
| C-H | C=C[C](NC(C)=O)SC=C[Si](C)(C)C + [H] | 83.0 |
| C-N | C=C[CH]SC=C[Si](C)(C)C + CC([NH])=O | 78.3 |
| C-S | C=C[CH]NC(C)=O + C[Si](C)(C)C=C[S] | 50.3 |